**Enthalpies of homolysis (calculated, isolated molecules, 298.15 K, from a machine-learned potential, ±0.02 eV)**

C1COC(C2CC2)C1

| bond | radicals formed | enthalpy of homolysis (eV) |
| --- | --- | --- |
| C-C | [CH]1CCCO1 + [CH]1CC1 | 4.101 |
| C-H | [CH]1COC(C2CC2)C1 + hydrogen atom ([H]) | 4.246 |
| C-H | [CH]1CCC(C2CC2)O1 + hydrogen atom ([H]) | 4.054 |
| C-H | C1CO[C](C2CC2)C1 + hydrogen atom ([H]) | 3.972 |
| C-H | C1COC([C]2CC2)C1 + hydrogen atom ([H]) | 4.641 |
| C-H | [CH]1CC1C1CCCO1 + hydrogen atom ([H]) | 4.723 |
| C-H | [CH]1CCOC1C1CC1 + hydrogen atom ([H]) | 4.290 |

C=C(C)C1CCCO1

| bond | radicals formed | enthalpy of homolysis (eV) |
| --- | --- | --- |
| C-C | C=[C]C1CCCO1 + methyl radical ([CH3]) | 4.335 |
| C-C | C=[C]C + [CH]1CCCO1 | 4.062 |
| C-H | [CH]=C(C)C1CCCO1 + hydrogen atom ([H]) | 4.866 |
| C-H | [CH2]C(=C)C1CCCO1 + hydrogen atom ([H]) | 3.847 |
| C-H | C=C(C)[C]1CCCO1 + hydrogen atom ([H]) | 3.424 |
| C-H | C=C(C)C1[CH]CCO1 + hydrogen atom ([H]) | 4.245 |
| C-H | C=C(C)C1C[CH]CO1 + hydrogen atom ([H]) | 4.256 |
| C-H | C=C(C)C1CC[CH]O1 + hydrogen atom ([H]) | 4.052 |

CC#CC1CCCO1

| bond | radicals formed | enthalpy of homolysis (eV) |
| --- | --- | --- |
| C-C | methyl radical ([CH3]) + [C]#CC1CCCO1 | 5.422 |
| C-C | [C]#CC + [CH]1CCCO1 | 5.091 |
| C-H | [CH2]C#CC1CCCO1 + hydrogen atom ([H]) | 3.945 |
| C-H | CC#C[C]1CCCO1 + hydrogen atom ([H]) | 3.585 |
| C-H | CC#CC1[CH]CCO1 + hydrogen atom ([H]) | 4.295 |
| C-H | CC#CC1C[CH]CO1 + hydrogen atom ([H]) | 4.254 |
| C-H | CC#CC1CC[CH]O1 + hydrogen atom ([H]) | 4.074 |